**Calculated proton affinities (isolated molecules, 298.15 K, machine-learned potential, ±2 kJ/mol)**

**CS(=O)(=O)c1ncco1**

ion formed	atom	proton affinity (kJ/mol)
CS(=O)(=O)c1[nH+]cco1	N	858.5
CS(=O)(=[OH+])c1ncco1	O	791.3

**Nc1cccc(S(=O)(=O)NCCl)c1**

ion formed	atom	proton affinity (kJ/mol)
[NH3+]c1cccc(S(=O)(=O)NCCl)c1	N	857.3
Nc1cccc(S(=O)(=[OH+])NCCl)c1	O	817.6

**c1ccc2c(c1)CCS2**

ion formed	atom	proton affinity (kJ/mol)
c1ccc2c(c1)CC[SH+]2	S	842.5